Geometry (calculated, gas phase, Å, at the energy minimum)

32
C15H15NO
C -2.390 1.846 0.048
C 2.064 -0.678 0.060
C 2.743 -0.703 -1.149
C -0.031 1.118 0.458
C 1.261 -1.744 0.454
H -1.672 -0.749 0.082
C -1.098 2.586 2.035
H -3.816 1.015 -1.215
C 0.054 2.580 2.812
H -1.959 3.162 2.346
C -2.909 0.828 -0.653
H 0.747 -1.701 1.403
H 2.064 1.811 3.030
C 2.611 -1.812 -1.981
C -2.371 -0.567 -0.739
H -2.938 2.782 0.053
C 1.106 1.102 1.254
H 1.700 -3.736 -2.256
H -3.202 -1.265 -0.618
O 2.240 0.413 0.886
C -1.160 1.838 0.856
H 3.138 -1.836 -2.924
C 1.163 1.832 2.435
C 1.131 -2.842 -0.387
H 0.511 -3.674 -0.084
H -1.321 -1.699 -2.088
H 0.089 3.157 3.726
H 3.360 0.140 -1.423
H -0.029 0.581 -0.478
C 1.802 -2.878 -1.607
N -1.794 -0.804 -2.067
H -1.094 -0.103 -2.271

Structure: NC/C=C\c1cccc(Oc2ccccc2)c1